Distorted molecules: calculated positions (Å), relaxed positions (Å), forces (meV/Å, ±9) and work on the way back, half of force times distance (meV); atoms in the order of the SMILES, hydrogens last

CC#CCC(=O)[C@@H](O)c1ccc(C#N)cc1

{"atoms": ["C", "C", "C", "C", "C", "O", "C", "O", "C", "C", "C", "C", "C", "N", "C", "C", "H", "H", "H", "H", "H", "H", "H", "H", "H", "H", "H"],
 "positions": [[-2.594, -1.382, 3.138], [-1.908, -0.388, 2.286], [-1.613, 0.356, 1.759], [-1.265, 1.663, 0.781], [-1.461, 1.611, -0.487], [-1.857, 2.532, -1.251], [-1.062, 0.238, -1.252], [-1.661, 0.382, -2.691], [0.327, -0.019, -1.132], [0.866, -0.828, -0.067], [2.244, -1.127, 0.044], [3.073, -0.438, -0.725], [4.428, -0.792, -0.744], [5.648, -1.099, -0.552], [2.681, 0.22, -1.876], [1.313, 0.499, -2.008], [-2.13, -1.564, 4.235], [-3.771, -1.353, 3.343], [-2.606, -2.387, 2.612], [-1.665, 2.626, 1.291], [0.038, 1.725, 0.9], [-1.639, -0.553, -0.716], [-2.074, 1.219, -2.675], [0.071, -1.231, 0.708], [2.417, -1.888, 0.767], [3.243, 0.78, -2.588], [0.716, 1.139, -2.841]],
 "relaxed_positions": [[-2.642, -1.45, 3.164], [-2.106, -0.347, 2.371], [-1.66, 0.571, 1.729], [-1.138, 1.685, 0.942], [-1.451, 1.564, -0.538], [-1.92, 2.486, -1.165], [-1.135, 0.253, -1.263], [-1.53, 0.361, -2.599], [0.342, -0.056, -1.142], [0.815, -0.867, -0.111], [2.173, -1.119, 0.019], [3.068, -0.559, -0.894], [4.473, -0.817, -0.765], [5.608, -1.025, -0.655], [2.6, 0.248, -1.933], [1.24, 0.495, -2.053], [-2.14, -1.505, 4.128], [-3.706, -1.314, 3.339], [-2.499, -2.399, 2.651], [-1.548, 2.633, 1.283], [-0.05, 1.731, 1.044], [-1.699, -0.539, -0.76], [-1.921, 1.243, -2.689], [0.118, -1.298, 0.593], [2.542, -1.75, 0.813], [3.3, 0.67, -2.639], [0.866, 1.1, -2.866]],
 "forces": [[-1100.0, -2767.0, 1899.0], [-17986.0, -40768.0, 30461.0], [17085.0, 44033.0, -32341.0], [3910.0, 65.0, 13739.0], [-1902.0, -416.0, -12703.0], [680.0, -1652.0, 2356.0], [-4945.0, 1473.0, -1169.0], [2663.0, -2445.0, 2873.0], [4873.0, -1493.0, 885.0], [-2614.0, -234.0, 372.0], [-4916.0, -236.0, 1966.0], [2812.0, -377.0, -3013.0], [10240.0, -2335.0, 2334.0], [-8331.0, 2082.0, -1543.0], [-3341.0, 2375.0, -233.0], [-3056.0, 1048.0, -1677.0], [-788.0, 603.0, -2756.0], [2552.0, 1133.0, -673.0], [601.0, 943.0, 664.0], [696.0, -1753.0, -870.0], [-3537.0, -60.0, -322.0], [295.0, 448.0, -683.0], [-601.0, 1750.0, 231.0], [1992.0, 456.0, -1687.0], [1115.0, -104.0, 432.0], [1227.0, -318.0, -11.0], [2376.0, -1453.0, 1468.0]],
 "work": [[145.0], [2239.0], [4817.0], [1355.0], [324.0], [118.0], [198.0], [332.0], [60.0], [63.0], [149.0], [270.0], [235.0], [323.0], [175.0], [147.0], [169.0], [106.0], [39.0], [38.0], [132.0], [9.0], [-27.0], [129.0], [72.0], [53.0], [188.0]]}

Sum of the work: 11862 meV. Energy above the relaxed shape: 10618 meV

C=C(C)[C@@H](C=O)CCl

{"atoms": ["C", "C", "C", "C", "C", "O", "C", "Cl", "H", "H", "H", "H", "H", "H", "H", "H", "H"],
 "positions": [[1.847, 0.912, -0.38], [0.786, 0.274, 0.114], [0.789, -0.372, 1.468], [-0.472, 0.122, -0.711], [-0.485, -1.288, -1.273], [-1.328, -2.113, -1.017], [-1.759, 0.386, 0.047], [-1.798, 2.061, 0.658], [2.766, 0.988, 0.184], [1.818, 1.386, -1.352], [1.78, -0.325, 1.914], [0.485, -1.418, 1.408], [0.09, 0.133, 2.136], [-0.401, 0.8, -1.565], [0.367, -1.526, -1.933], [-1.851, -0.195, 0.798], [-2.622, 0.257, -0.598]],
 "relaxed_positions": [[1.847, 0.912, -0.38], [0.786, 0.274, 0.114], [0.789, -0.372, 1.468], [-0.472, 0.122, -0.711], [-0.485, -1.288, -1.273], [-1.328, -2.113, -1.017], [-1.759, 0.386, 0.047], [-1.798, 2.061, 0.658], [2.766, 0.988, 0.184], [1.818, 1.386, -1.352], [1.78, -0.325, 1.914], [0.485, -1.418, 1.408], [0.09, 0.133, 2.136], [-0.401, 0.8, -1.565], [0.367, -1.526, -1.933], [-1.864, -0.275, 0.9], [-2.622, 0.257, -0.598]],
 "forces": [[22.0, 20.0, -16.0], [-4.0, -23.0, 22.0], [-11.0, 2.0, 2.0], [-2.0, 38.0, -123.0], [-11.0, 31.0, 25.0], [-6.0, 3.0, 12.0], [598.0, 3782.0, -5057.0], [-8.0, 44.0, 13.0], [3.0, -1.0, 6.0], [-6.0, 0.0, -3.0], [-4.0, 3.0, 0.0], [-5.0, -11.0, -2.0], [-3.0, 3.0, 3.0], [17.0, -7.0, -4.0], [9.0, -4.0, -13.0], [-616.0, -3936.0, 5212.0], [28.0, 56.0, -77.0]],
 "work": [[0.0], [0.0], [0.0], [0.0], [0.0], [0.0], [0.0], [0.0], [0.0], [0.0], [0.0], [0.0], [0.0], [0.0], [0.0], [427.0], [0.0]]}

Sum of the work: 427 meV. Energy above the relaxed shape: 376 meV

C=C[C@@H](O/C=C\S)c1ccccc1

{"atoms": ["C", "C", "C", "O", "C", "C", "S", "C", "C", "C", "C", "C", "C", "H", "H", "H", "H", "H", "H", "H", "H", "H", "H", "H", "H"],
 "positions": [[-2.315, 1.681, 0.435], [-1.229, 1.578, 1.132], [-0.038, 0.89, 0.764], [0.266, 0.097, 1.877], [1.603, -0.37, 1.876], [1.939, -1.518, 2.405], [0.949, -2.436, 3.397], [0.03, 0.275, -0.573], [0.524, 1.135, -1.768], [0.516, 0.459, -2.972], [0.008, -0.803, -3.162], [-0.407, -1.636, -1.956], [-0.453, -0.903, -0.761], [-3.251, 2.107, 0.522], [-2.406, 1.266, -0.624], [-1.415, 1.957, 2.192], [0.627, 1.891, 0.853], [2.159, 0.28, 1.351], [2.943, -1.798, 2.422], [-0.404, -1.757, 3.017], [0.65, 2.071, -1.493], [0.58, 1.179, -3.88], [0.063, -1.333, -4.102], [-0.657, -2.494, -2.128], [-0.702, -1.54, 0.213]],
 "relaxed_positions": [[-2.416, 1.643, 0.379], [-1.369, 1.567, 1.197], [-0.026, 1.007, 0.832], [0.306, 0.089, 1.88], [1.599, -0.345, 1.85], [1.96, -1.48, 2.447], [0.877, -2.578, 3.275], [0.023, 0.348, -0.523], [0.427, 1.08, -1.636], [0.431, 0.497, -2.899], [0.04, -0.828, -3.052], [-0.353, -1.566, -1.939], [-0.366, -0.98, -0.679], [-3.346, 2.079, 0.714], [-2.368, 1.278, -0.638], [-1.439, 1.937, 2.214], [0.71, 1.822, 0.852], [2.314, 0.29, 1.343], [2.998, -1.774, 2.443], [-0.221, -1.834, 3.105], [0.738, 2.11, -1.514], [0.745, 1.074, -3.757], [0.048, -1.285, -4.03], [-0.65, -2.599, -2.053], [-0.661, -1.554, 0.188]],
 "forces": [[-891.0, -1610.0, -5132.0], [-3263.0, 1016.0, 3390.0], [2930.0, 3398.0, 1172.0], [1285.0, -1588.0, 537.0], [-3648.0, -43.0, 112.0], [6.0, 785.0, 208.0], [-4109.0, -173.0, 264.0], [2655.0, 6436.0, -2485.0], [-2519.0, -7738.0, 2865.0], [-737.0, 3882.0, -2095.0], [-463.0, -3703.0, 3411.0], [3725.0, 12933.0, -2039.0], [-1479.0, -7652.0, 1839.0], [-1434.0, 1363.0, 1760.0], [924.0, 167.0, 1185.0], [1336.0, -492.0, -1270.0], [-50.0, -2181.0, -718.0], [2538.0, 1778.0, -1717.0], [1436.0, -401.0, -123.0], [2951.0, -1350.0, 770.0], [1139.0, 4407.0, 301.0], [528.0, -1634.0, 1247.0], [-139.0, 338.0, -169.0], [-2890.0, -9420.0, -1272.0], [168.0, 1483.0, -2040.0]],
 "work": [[219.0], [333.0], [256.0], [33.0], [5.0], [19.0], [144.0], [163.0], [524.0], [29.0], [226.0], [536.0], [306.0], [218.0], [10.0], [-25.0], [74.0], [212.0], [33.0], [356.0], [133.0], [206.0], [3.0], [437.0], [19.0]]}

Sum of the work: 4470 meV. Energy above the relaxed shape: 4576 meV

C=C(CO/C=C\C(N)=O)B(O)O

{"atoms": ["C", "C", "C", "O", "C", "C", "C", "N", "O", "B", "O", "O", "H", "H", "H", "H", "H", "H", "H", "H", "H", "H"],
 "positions": [[1.065, 2.514, -0.893], [0.979, 1.656, 0.132], [-0.288, 1.622, 0.94], [-0.873, 0.315, 0.898], [-1.521, 0.021, -0.235], [-1.715, -1.232, -0.665], [-1.107, -2.414, -0.027], [-1.643, -3.604, -0.409], [-0.073, -2.362, 0.832], [2.162, 0.657, 0.485], [1.993, -0.603, 0.914], [3.459, 1.081, 0.362], [0.251, 3.183, -1.15], [1.949, 2.572, -1.517], [-0.097, 1.802, 1.996], [-1.012, 2.361, 0.579], [-1.929, 0.868, -0.782], [-2.336, -1.369, -1.539], [-1.292, -4.436, 0.032], [-2.497, -3.651, -0.929], [1.101, -0.985, 0.915], [3.516, 2.008, 0.137]],
 "relaxed_positions": [[1.065, 2.514, -0.893], [0.979, 1.656, 0.132], [-0.288, 1.622, 0.94], [-0.873, 0.315, 0.898], [-1.521, 0.021, -0.235], [-1.715, -1.232, -0.665], [-1.107, -2.414, -0.027], [-1.643, -3.604, -0.409], [-0.166, -2.367, 0.753], [2.162, 0.657, 0.485], [1.993, -0.603, 0.914], [3.459, 1.081, 0.362], [0.251, 3.183, -1.15], [1.949, 2.572, -1.517], [-0.097, 1.802, 1.996], [-1.012, 2.361, 0.579], [-1.929, 0.868, -0.782], [-2.336, -1.369, -1.539], [-1.292, -4.436, 0.032], [-2.497, -3.651, -0.929], [1.101, -0.985, 0.915], [3.516, 2.008, 0.137]],
 "forces": [[19.0, 4.0, 4.0], [-29.0, 20.0, -28.0], [-3.0, 80.0, 6.0], [-93.0, -81.0, -152.0], [108.0, 182.0, 184.0], [333.0, -314.0, 307.0], [3626.0, 97.0, 2985.0], [570.0, 444.0, 472.0], [-4644.0, -404.0, -3798.0], [35.0, -96.0, 47.0], [153.0, 205.0, -29.0], [12.0, 20.0, -10.0], [-4.0, 2.0, -4.0], [-20.0, -3.0, 18.0], [2.0, -8.0, -16.0], [13.0, -13.0, 3.0], [-5.0, -13.0, -3.0], [21.0, -53.0, 17.0], [22.0, 5.0, 0.0], [-2.0, 69.0, -9.0], [-123.0, -156.0, 10.0], [7.0, 15.0, -4.0]],
 "work": [[0.0], [0.0], [0.0], [0.0], [0.0], [0.0], [0.0], [0.0], [367.0], [0.0], [0.0], [0.0], [0.0], [0.0], [0.0], [0.0], [0.0], [0.0], [0.0], [0.0], [0.0], [0.0]]}

Sum of the work: 367 meV. Energy above the relaxed shape: 422 meV

CC(=O)/C=C\C=C/c1ccc(Cl)cc1

{"atoms": ["C", "C", "O", "C", "C", "C", "C", "C", "C", "C", "C", "Cl", "C", "C", "H", "H", "H", "H", "H", "H", "H", "H", "H", "H", "H"],
 "positions": [[0.082, 3.516, 3.476], [0.479, 2.241, 2.776], [1.406, 1.561, 3.177], [-0.332, 1.89, 1.587], [-0.265, 0.736, 0.89], [0.559, -0.416, 1.198], [0.731, -1.471, 0.375], [0.261, -1.609, -1.008], [0.333, -0.433, -1.883], [-0.161, -0.714, -3.224], [-0.631, -1.956, -3.629], [-1.189, -2.169, -5.252], [-0.644, -3.035, -2.754], [-0.189, -2.856, -1.455], [0.732, 3.684, 4.328], [-0.957, 3.455, 3.803], [0.154, 4.355, 2.784], [-1.052, 2.635, 1.271], [-0.929, 0.639, 0.038], [1.028, -0.436, 2.17], [1.274, -2.324, 0.767], [0.685, 0.409, -1.615], [-0.131, 0.104, -3.928], [-1.001, -3.996, -3.091], [-0.194, -3.694, -0.772]],
 "relaxed_positions": [[0.082, 3.516, 3.476], [0.479, 2.241, 2.776], [1.406, 1.561, 3.177], [-0.332, 1.89, 1.587], [-0.265, 0.736, 0.89], [0.559, -0.416, 1.198], [0.731, -1.471, 0.375], [0.261, -1.609, -1.008], [0.284, -0.549, -1.919], [-0.161, -0.714, -3.224], [-0.631, -1.956, -3.629], [-1.189, -2.169, -5.252], [-0.644, -3.035, -2.754], [-0.189, -2.856, -1.455], [0.732, 3.684, 4.328], [-0.957, 3.455, 3.803], [0.154, 4.355, 2.784], [-1.052, 2.635, 1.271], [-0.929, 0.639, 0.038], [1.028, -0.436, 2.17], [1.274, -2.324, 0.767], [0.685, 0.409, -1.615], [-0.131, 0.104, -3.928], [-1.001, -3.996, -3.091], [-0.194, -3.694, -0.772]],
 "forces": [[-11.0, -21.0, 8.0], [-34.0, 5.0, -19.0], [27.0, -12.0, 20.0], [1.0, 38.0, 20.0], [10.0, -32.0, 5.0], [-3.0, 6.0, 3.0], [-18.0, -213.0, 84.0], [562.0, 2280.0, -338.0], [-4110.0, -9939.0, -3312.0], [978.0, 1479.0, 1691.0], [171.0, 174.0, 401.0], [11.0, 34.0, 10.0], [-8.0, -5.0, 10.0], [35.0, 404.0, -276.0], [-4.0, 3.0, 6.0], [21.0, 3.0, -7.0], [-4.0, 18.0, -12.0], [-1.0, 2.0, 0.0], [-4.0, 3.0, 13.0], [-3.0, 9.0, -9.0], [8.0, -4.0, 46.0], [2451.0, 5801.0, 1840.0], [-94.0, -56.0, -223.0], [-6.0, -25.0, -3.0], [24.0, 50.0, 42.0]],
 "work": [[0.0], [0.0], [0.0], [0.0], [0.0], [0.0], [0.0], [0.0], [737.0], [0.0], [0.0], [0.0], [0.0], [0.0], [0.0], [0.0], [0.0], [0.0], [0.0], [0.0], [0.0], [0.0], [0.0], [0.0], [0.0]]}

Sum of the work: 737 meV. Energy above the relaxed shape: 682 meV